# Computed bonds broken and formed (gas phase, 298.15 K, bond dissociation enthalpies in kcal/mol, machine-learned potential, ±0.5 kcal/mol)

O=C(C=CCF)CCO + [H][H] (hydrogen) → C=CC(=O)CCO + CF (fluoromethane): ΔH -5.1 kcal/mol
  broken: C-C in O=C(C=CCF)CCO 102.9, H-H in [H][H] (hydrogen) 104.1
  formed: C-H in C=CC(=O)CCO 111.1, C-H in CF (fluoromethane) 101.0